One bond to hydrogen stretched or pressed, computed positions (Å) and forces (kcal/mol/Å, ±0.2). Atoms in the order of the SMILES, hydrogens last

molecule	bond	relaxed length (Å)	length (Å)	force on H, away from its neighbour (kcal/mol/Å)	energy above the relaxed shape (kcal/mol)
CC[C@H](C)OO	C2–H11	1.091	1.418	-101.0	22.4

CC[C@H](C)OO

atom x y z Fx Fy Fz
C1 -0.360 -1.678 -1.299 8.6 -1.8 -0.2
C2 0.310 -1.064 -0.079 77.0 -16.4 -3.9
C3 0.151 0.444 0.004 9.9 0.8 -0.4
C4 0.922 1.047 1.161 0.5 0.6 -0.5
O5 -1.254 0.653 0.148 -1.6 -2.3 0.6
O6 -1.498 2.067 -0.066 0.6 -0.4 -0.7
H7 -1.434 -1.514 -1.278 -0.9 1.2 1.9
H8 -0.177 -2.750 -1.344 -0.4 0.4 0.1
H9 0.028 -1.234 -2.217 -0.1 0.0 0.2
H10 -0.088 -1.502 0.838 6.7 -2.0 0.2
H11 1.701 -1.339 -0.092 -99.0 19.9 1.7
H12 0.459 0.902 -0.940 -0.2 -0.1 0.3
H13 0.616 0.581 2.098 0.1 0.0 0.0
H14 0.752 2.119 1.223 -0.5 0.1 0.2
H15 1.990 0.882 1.024 -0.8 0.0 0.1
H16 -1.797 2.323 0.813 -0.1 0.1 0.5